Calculated heats of reaction (isolated molecules, 298.15 K, ±0.04 eV)

reaction: heat of reaction (eV) | ΔG (eV) | log10 K
Nc1cccc(OCCc2ccccc2)c1 + nitric acid (O[N+](=O)[O-]) -> Nc1ccc([N+](=O)[O-])c(OCCc2ccccc2)c1 + water (O): -1.190 | -1.102 | 18.6
Nc1cccc(OCCc2ccccc2)c1 + chlorine (ClCl) -> Nc1cccc(OC(Cl)Cc2ccccc2)c1 + hydrogen chloride (Cl): -1.417 | -1.370 | 23.2
Nc1cccc(OCCl)c1 + nitric acid (O[N+](=O)[O-]) -> Nc1cc(OCCl)cc([N+](=O)[O-])c1 + water (O): -1.325 | -1.260 | 21.3
Nc1cccc(OCCl)c1 + chlorine (ClCl) -> Nc1cccc(OC(Cl)Cl)c1 + hydrogen chloride (Cl): -1.116 | -1.091 | 18.4
Nc1cccc(OCF)c1 + nitric acid (O[N+](=O)[O-]) -> Nc1cc(OCF)cc([N+](=O)[O-])c1 + water (O): -1.321 | -1.261 | 21.3
Nc1cccc(OCF)c1 + chlorine (ClCl) -> Nc1cc(Cl)cc(OCF)c1 + hydrogen chloride (Cl): -1.273 | -1.250 | 21.1
Nc1cccc(OCO)c1 + chlorine (ClCl) -> Nc1cccc(OCO)c1Cl + hydrogen chloride (Cl): -1.250 | -1.217 | 20.6
Nc1cccc(OCO)c1 + chlorine (ClCl) -> Nc1ccc(Cl)c(OCO)c1 + hydrogen chloride (Cl): -1.191 | -1.170 | 19.8
Nc1cccc(OCS)c1 + chlorine (ClCl) -> Nc1cccc(OC(S)Cl)c1 + hydrogen chloride (Cl): -1.206 | -1.190 | 20.1
Nc1cccc(OCS)c1 + chlorine (ClCl) -> Nc1cc(Cl)cc(OCS)c1 + hydrogen chloride (Cl): -1.283 | -1.268 | 21.4
Nc1cccc(OC[N+](=O)[O-])c1 + 3 hydrogen ([H][H]) -> NCOc1cccc(N)c1 + 2 water (O): -4.768 | -4.624 | 78.2
Nc1cccc(OC[N+](=O)[O-])c1 + nitric acid (O[N+](=O)[O-]) -> Nc1cc(OC[N+](=O)[O-])ccc1[N+](=O)[O-] + water (O): -1.389 | -1.318 | 22.3
Nc1cccc(OCc2ccccc2)c1 + chlorine (ClCl) -> Nc1cccc(OCc2ccccc2)c1Cl + hydrogen chloride (Cl): -1.261 | -1.224 | 20.7
Nc1cccc(OCc2ccccc2)c1 + chlorine (ClCl) -> Nc1cccc(OC(Cl)c2ccccc2)c1 + hydrogen chloride (Cl): -1.355 | -1.339 | 22.6
O=C(O)COc1cccc(-c2ccccc2)c1 + methane (C) -> CCOc1cccc(-c2ccccc2)c1 + formic acid (O=CO): 0.202 | 0.097 | -1.6
O=C(O)COc1cccc(-c2ccccc2)c1 + chlorine (ClCl) -> O=C(O)COc1cccc(-c2ccccc2)c1Cl + hydrogen chloride (Cl): -1.123 | -1.101 | 18.6
O=C(O)COc1cccc(Br)c1 + methane (C) -> acetic acid (CC(=O)O) + COc1cccc(Br)c1: 0.002 | -0.124 | 2.1
O=C(O)COc1cccc(Br)c1 + nitric acid (O[N+](=O)[O-]) -> O=C(O)COc1ccc([N+](=O)[O-])c(Br)c1 + water (O): -1.033 | -0.964 | 16.3
O=C(O)COc1cccc(C(=O)O)c1 -> COc1cccc(C(=O)O)c1 + carbon dioxide (O=C=O): -0.383 | -0.856 | 14.5
O=C(O)COc1cccc(C(=O)O)c1 + methanol (CO) -> COC(=O)COc1cccc(C(=O)O)c1 + water (O): -0.212 | -0.151 | 2.5
O=C(O)COc1cccc(C2CC2)c1 + chlorine (ClCl) -> O=C(O)COc1cccc(C2CC2Cl)c1 + hydrogen chloride (Cl): -1.202 | -1.191 | 20.1
O=C(O)COc1cccc(C2CC2)c1 + methylamine (CN) -> CNC(=O)COc1cccc(C2CC2)c1 + water (O): -0.466 | -0.443 | 7.5
O=C(O)COc1cccc(Cc2ccccc2)c1 + methanol (CO) -> COC(=O)COc1cccc(Cc2ccccc2)c1 + water (O): -0.243 | -0.187 | 3.2
O=C(O)COc1cccc(Cc2ccccc2)c1 + chlorine (ClCl) -> O=C(O)C(Cl)Oc1cccc(Cc2ccccc2)c1 + hydrogen chloride (Cl): -1.131 | -1.118 | 18.9